**Bond lengths and angles of c1cc2c3c(ccc2nn1)CCC3, computed (gas phase, atoms numbered as in the SMILES, hydrogens last)**

bond,length (Å)
C1:C2,1.371
C2:C3,1.404
C3:C4,1.415
C4:C5,1.372
C5:C6,1.415
C6:C7,1.369
C7:C8,1.420
C8:N9,1.363
N9:N10,1.302
C5-C11,1.506
C11-C12,1.539
C12-C13,1.540
N10:C1,1.359
C8:C3,1.416
C13-C4,1.506
C1-H14,1.080
C2-H15,1.081
C6-H16,1.082
C7-H17,1.080
C11-H18,1.094
C11-H19,1.089
C12-H20,1.090
C12-H21,1.088
C13-H22,1.094
C13-H23,1.090

angle,value (degrees)
C2-C1-N10,124.0
C1-C2-C3,117.6
C2-C3-C4,125.7
C2-C3-C8,115.9
C4-C3-C8,118.4
C3-C4-C5,120.2
C3-C4-C13,128.6
C5-C4-C13,111.2
C4-C5-C6,121.4
C4-C5-C11,110.5
C6-C5-C11,128.1
C5-C6-C7,119.6
C6-C7-C8,120.1
C7-C8-N9,116.9